Conformers (computed, gas phase, atoms numbered as in the SMILES, hydrogens last, from a machine-learned potential, ±0.1 kcal/mol)

CO[C@@H]1SC[C@@H](CCO)C[C@@H]1CN:

conformer: shape | energy above the lowest (kcal/mol)
1: C1-O2-C3-S4 -72°; C5-C6-C7-C8 -168°; C6-C7-C8-O9 63°; C7-C8-O9-H25 -172°; C10-C11-C12-N13 65°; O2 on C3 equatorial; C7 on C6 equatorial; C12 on C11 axial | 0.00
2: C1-O2-C3-S4 -70°; C5-C6-C7-C8 -66°; C6-C7-C8-O9 76°; C7-C8-O9-H25 66°; C10-C11-C12-N13 172° | 0.52
3: C1-O2-C3-S4 -71°; C5-C6-C7-C8 -172°; C6-C7-C8-O9 178°; C7-C8-O9-H25 -61°; C10-C11-C12-N13 152°; O2 on C3 equatorial; C7 on C6 equatorial; C12 on C11 axial; hydrogen bond N13-H···O2 2.22 Å | 0.88
4: C1-O2-C3-S4 -69°; C5-C6-C7-C8 -179°; C6-C7-C8-O9 57°; C7-C8-O9-H25 61°; C10-C11-C12-N13 60° | 1.00
5: C1-O2-C3-S4 -71°; C5-C6-C7-C8 -68°; C6-C7-C8-O9 75°; C7-C8-O9-H25 177°; C10-C11-C12-N13 64°; O2 on C3 equatorial; C7 on C6 equatorial; C12 on C11 axial | 1.25

CO[C@@H]1SC[C@H](CCO)C[C@@H]1CN:

1: C1-O2-C3-S4 -68°; C5-C6-C7-C8 59°; C6-C7-C8-O9 54°; C7-C8-O9-H25 63°; C10-C11-C12-N13 -175°; O2 on C3 axial; C7 on C6 equatorial; C12 on C11 equatorial | 0.00
2: C1-O2-C3-S4 -68°; C5-C6-C7-C8 171°; C6-C7-C8-O9 -178°; C7-C8-O9-H25 60°; C10-C11-C12-N13 -175°; O2 on C3 axial; C7 on C6 equatorial; C12 on C11 equatorial | 0.31
3: C1-O2-C3-S4 -70°; C5-C6-C7-C8 62°; C6-C7-C8-O9 61°; C7-C8-O9-H25 -62°; C10-C11-C12-N13 68°; O2 on C3 axial; C7 on C6 equatorial; C12 on C11 equatorial | 0.31
4: C1-O2-C3-S4 -68°; C5-C6-C7-C8 65°; C6-C7-C8-O9 174°; C7-C8-O9-H25 177°; C10-C11-C12-N13 -179°; O2 on C3 axial; C7 on C6 equatorial; C12 on C11 equatorial | 0.44
5: C1-O2-C3-S4 -70°; C5-C6-C7-C8 173°; C6-C7-C8-O9 -177°; C7-C8-O9-H25 60°; C10-C11-C12-N13 68°; O2 on C3 axial; C7 on C6 equatorial; C12 on C11 equatorial | 0.52

CO[C@@H]1SC[C@H](CCO)C[C@H]1CN:

1: C1-O2-C3-S4 -68°; C5-C6-C7-C8 -179°; C6-C7-C8-O9 -47°; C7-C8-O9-H25 -66°; C10-C11-C12-N13 -52°; O2 on C3 axial; C7 on C6 equatorial; C12 on C11 axial | 0.00
2: C1-O2-C3-S4 -69°; C5-C6-C7-C8 67°; C6-C7-C8-O9 -77°; C7-C8-O9-H25 -177°; C10-C11-C12-N13 -168°; O2 on C3 axial; C7 on C6 equatorial; C12 on C11 axial | 0.45
3: C1-O2-C3-S4 -70°; C5-C6-C7-C8 66°; C6-C7-C8-O9 176°; C7-C8-O9-H25 178°; C10-C11-C12-N13 -60°; O2 on C3 axial; C7 on C6 equatorial; C12 on C11 axial | 1.02
4: C1-O2-C3-S4 -69°; C5-C6-C7-C8 -83°; C6-C7-C8-O9 61°; C7-C8-O9-H25 -80°; C10-C11-C12-N13 -61°; O2 on C3 axial; C7 on C6 equatorial; C12 on C11 axial | 2.33
5: C1-O2-C3-S4 -69°; C5-C6-C7-C8 -64°; C6-C7-C8-O9 179°; C7-C8-O9-H25 179°; C10-C11-C12-N13 -60°; O2 on C3 axial; C7 on C6 equatorial; C12 on C11 axial | 2.39

NN(CCO)c1ncsn1:

1: H11-N1-N2-C3 145°; N1-N2-C3-C4 -58°; N2-C3-C4-O5 75°; C3-C4-O5-H17 -48°; N1-N2-C6-N7 -171° | 0.00
2: H11-N1-N2-C3 126°; N1-N2-C3-C4 -59°; N2-C3-C4-O5 73°; C3-C4-O5-H17 -40°; N1-N2-C6-N7 169° | 0.73
3: H11-N1-N2-C3 98°; N1-N2-C3-C4 57°; N2-C3-C4-O5 -75°; C3-C4-O5-H17 50°; N1-N2-C6-N7 -23° | 0.84
4: H11-N1-N2-C3 113°; N1-N2-C3-C4 120°; N2-C3-C4-O5 81°; C3-C4-O5-H17 -28°; N1-N2-C6-N7 175°; hydrogen bond O5-H···N7 1.95 Å | 1.72
5: H11-N1-N2-C3 116°; N1-N2-C3-C4 120°; N2-C3-C4-O5 88°; C3-C4-O5-H17 -39°; N1-N2-C6-N7 -7°; hydrogen bond O5-H···N10 1.97 Å | 2.44

C=C(CO/C=C/C(F)(F)F)C(F)F:

1: C1-C2-C3-O4 121°; C2-C3-O4-C5 179°; C3-O4-C5-C6 0°; C5-C6-C7-F8 -1°; C1-C2-C11-F12 122° | 0.00
2: C1-C2-C3-O4 7°; C2-C3-O4-C5 -178°; C3-O4-C5-C6 -1°; C5-C6-C7-F8 0°; C1-C2-C11-F12 130° | 0.79
3: C1-C2-C3-O4 134°; C2-C3-O4-C5 -76°; C3-O4-C5-C6 1°; C5-C6-C7-F8 -122°; C1-C2-C11-F12 121° | 0.80
4: C1-C2-C3-O4 6°; C2-C3-O4-C5 78°; C3-O4-C5-C6 -173°; C5-C6-C7-F8 121°; C1-C2-C11-F12 -118° | 0.83
5: C1-C2-C3-O4 -102°; C2-C3-O4-C5 -178°; C3-O4-C5-C6 -1°; C5-C6-C7-F8 -122°; C1-C2-C11-F12 -120° | 1.24